Conformers, computed (isolated molecules, atoms numbered as in the SMILES, hydrogens last, machine-learned potential, ±0.1 kcal/mol)

O=C(Oc1nnns1)c1ccc(OCO)cc1:

| conformer | shape | ΔE (kcal/mol) |
| --- | --- | --- |
| 1 | O1-C2-O3-C4 0°; C2-O3-C4-N5 180°; O1-C2-C9-C10 0°; C11-C12-O13-C14 -171°; C12-O13-C14-O15 -72° | 0.00 |
| 2 | O1-C2-O3-C4 0°; C2-O3-C4-N5 179°; O1-C2-C9-C10 -1°; C11-C12-O13-C14 9°; C12-O13-C14-O15 -72° | 0.03 |

O=C1C=CC(=O)C(B(O)O)=C1:

| conformer | shape | ΔE (kcal/mol) |
| --- | --- | --- |
| 1 | C5-C7-B8-O9 -179°; C7-B8-O9-H14 -180°; C7-B8-O10-H15 0°; hydrogen bond O10-H···O6 1.92 Å | 0.00 |
| 2 | C5-C7-B8-O9 179°; C7-B8-O9-H14 0°; C7-B8-O10-H15 0°; hydrogen bond O10-H···O6 1.89 Å | 4.24 |

N[C@H]1C[C@@H]1c1ccc([N+](=O)[O-])cc1:

| conformer | shape | ΔE (kcal/mol) |
| --- | --- | --- |
| 1 | H14-N1-C2-C3 -157°; C3-C4-C5-C6 -32°; C7-C8-N9-O10 1° | 0.00 |
| 2 | H14-N1-C2-C3 -156°; C3-C4-C5-C6 53°; C7-C8-N9-O10 179° | 1.53 |
| 3 | H14-N1-C2-C3 -24°; C3-C4-C5-C6 152°; C7-C8-N9-O10 1° | 1.73 |
| 4 | H14-N1-C2-C3 75°; C3-C4-C5-C6 -127°; C7-C8-N9-O10 1° | 3.44 |

C[Si](C)(C)[C@H](Cl)CC=O:

| conformer | shape | ΔE (kcal/mol) |
| --- | --- | --- |
| 1 | C1-Si2-C5-Cl6 65°; Si2-C5-C7-C8 -166°; C5-C7-C8-O9 16° | 0.00 |
| 2 | C1-Si2-C5-Cl6 -62°; Si2-C5-C7-C8 -83°; C5-C7-C8-O9 -8° | 0.06 |
| 3 | C1-Si2-C5-Cl6 54°; Si2-C5-C7-C8 57°; C5-C7-C8-O9 -118° | 0.59 |
| 4 | C1-Si2-C5-Cl6 -85°; Si2-C5-C7-C8 56°; C5-C7-C8-O9 -18° | 1.04 |

C[Si](C)(C)C[C@H](CO)CCl:

| conformer | shape | ΔE (kcal/mol) |
| --- | --- | --- |
| 1 | C1-Si2-C5-C6 -41°; Si2-C5-C6-C7 -60°; C5-C6-C7-O8 -56°; C6-C7-O8-H25 -166°; C5-C6-C9-Cl10 -173° | 0.00 |
| 2 | C1-Si2-C5-C6 -161°; Si2-C5-C6-C7 -59°; C5-C6-C7-O8 -45°; C6-C7-O8-H25 -59°; C5-C6-C9-Cl10 65° | 0.61 |
| 3 | C1-Si2-C5-C6 58°; Si2-C5-C6-C7 -86°; C5-C6-C7-O8 153°; C6-C7-O8-H25 60°; C5-C6-C9-Cl10 178° | 0.87 |
| 4 | C1-Si2-C5-C6 -53°; Si2-C5-C6-C7 -151°; C5-C6-C7-O8 -59°; C6-C7-O8-H25 -170°; C5-C6-C9-Cl10 -169° | 0.88 |
| 5 | C1-Si2-C5-C6 45°; Si2-C5-C6-C7 56°; C5-C6-C7-O8 -71°; C6-C7-O8-H25 -168°; C5-C6-C9-Cl10 -170° | 1.48 |

CO[C@](O)(C[C@H]1CO1)c1ccc(N)cc1:

| conformer | shape | ΔE (kcal/mol) |
| --- | --- | --- |
| 1 | C1-O2-C3-O4 -57°; O2-C3-O4-H19 -76°; O2-C3-C5-C6 66°; C3-C5-C6-C7 -36°; O2-C3-C9-C10 42°; hydrogen bond O4-H···O8 1.85 Å | 0.00 |
| 2 | C1-O2-C3-O4 -57°; O2-C3-O4-H19 -100°; O2-C3-C5-C6 171°; C3-C5-C6-C7 -144°; O2-C3-C9-C10 -138°; hydrogen bond O4-H···O8 2.16 Å | 1.06 |
| 3 | C1-O2-C3-O4 -60°; O2-C3-O4-H19 -66°; O2-C3-C5-C6 59°; C3-C5-C6-C7 93°; O2-C3-C9-C10 45° | 2.28 |
| 4 | C1-O2-C3-O4 63°; O2-C3-O4-H19 62°; O2-C3-C5-C6 -176°; C3-C5-C6-C7 92°; O2-C3-C9-C10 38° | 2.87 |
| 5 | C1-O2-C3-O4 -58°; O2-C3-O4-H19 -65°; O2-C3-C5-C6 -65°; C3-C5-C6-C7 88°; O2-C3-C9-C10 -148° | 2.89 |